Computed bond dissociation enthalpies (isolated molecules, 298.15 K, ±0.02 eV)

NCc1ccnc(Cc2ccccc2)c1

bond,radicals formed,bond dissociation enthalpy (eV)
C-H,NCc1[c]cnc(Cc2ccccc2)c1 + hydrogen atom ([H]),4.915
C-H,NCc1[c]c(Cc2ccccc2)ncc1 + hydrogen atom ([H]),4.893
C-H,NCc1ccnc(Cc2cc[c]cc2)c1 + hydrogen atom ([H]),4.889
C-H,NCc1ccnc(Cc2[c]cccc2)c1 + hydrogen atom ([H]),4.879
C-H,NCc1ccnc(Cc2c[c]ccc2)c1 + hydrogen atom ([H]),4.871
C-H,NCc1c[c]nc(Cc2ccccc2)c1 + hydrogen atom ([H]),4.637
N-H,[NH]Cc1ccnc(Cc2ccccc2)c1 + hydrogen atom ([H]),4.338
C-C,[CH2]N + [c]1ccnc(Cc2ccccc2)c1,4.129
C-C,[CH2]c1cc(CN)ccn1 + phenyl radical ([c]1ccccc1),3.994
C-C,NCc1c[c]ncc1 + benzyl radical ([CH2]c1ccccc1),3.789
C-H,NCc1ccnc([CH]c2ccccc2)c1 + hydrogen atom ([H]),3.646
C-H,N[CH]c1ccnc(Cc2ccccc2)c1 + hydrogen atom ([H]),3.441
C-N,amino radical ([NH2]) + [CH2]c1ccnc(Cc2ccccc2)c1,3.209

CC#CC1C=COC1

bond,radicals formed,bond dissociation enthalpy (eV)
C-C,methyl radical ([CH3]) + [C]#CC1C=COC1,5.428
C-H,CC#CC1[C]=COC1 + hydrogen atom ([H]),5.170
C-H,CC#CC1C=[C]OC1 + hydrogen atom ([H]),5.036
C-C,[C]#CC + [CH]1C=COC1,4.562
C-H,CC#CC1[CH]OC=C1 + hydrogen atom ([H]),4.115
C-H,[CH2]C#CC1C=COC1 + hydrogen atom ([H]),3.941
C-H,CC#C[C]1C=COC1 + hydrogen atom ([H]),3.190